# Computed reaction enthalpies from bond strengths (isolated molecules, 298.15 K, bond dissociation enthalpies in kcal/mol, ±0.5 kcal/mol)

CC(C)N1CCC(O)C1 + hydrogen sulfide, S -> methanethiol, CS + CCN1CCC(O)C1
Broken: C-C in CC(C)N1CCC(O)C1 82.5, S-H in hydrogen sulfide, S 90.9
Formed: C-S in methanethiol, CS 74.4, C-H in CCN1CCC(O)C1 92.5
ΔH = 173.4 - 166.9 = 6.5 kcal/mol